Computed bonds broken and formed (isolated molecules, 298.15 K, bond dissociation enthalpies in kJ/mol, machine-learned potential, ±2 kJ/mol)

CN(C)c1ccc(C(=O)O)o1 + Br (hydrogen bromide) → CN(C)c1ccc(Br)o1 + O=CO (formic acid): ΔH 75.2 kJ/mol
  broken: C-C in CN(C)c1ccc(C(=O)O)o1 483.8, Br-H in Br (hydrogen bromide) 364.7
  formed: C-Br in CN(C)c1ccc(Br)o1 361.7, C-H in O=CO (formic acid) 411.6

CC(C)(O)CC(N)=O + O (water) → NC(=O)CO + CC(C)O (2-propanol): ΔH 75.0 kJ/mol
  broken: C-C in CC(C)(O)CC(N)=O 357.6, O-H in O (water) 496.4
  formed: C-O in NC(=O)CO 385.9, C-H in CC(C)O (2-propanol) 393.1

C#CCC(=C)O + C (methane) → C#CCC(O)=CC + [H][H] (hydrogen): ΔH 48.7 kJ/mol
  broken: C-H in C#CCC(=C)O 476.2, C-H in C (methane) 438.0
  formed: C-C in C#CCC(O)=CC 430.1, H-H in [H][H] (hydrogen) 435.4

CCN1CC1N(C)C + [H][H] (hydrogen) → CCN1CC1 + CNC (dimethylamine): ΔH -26.8 kJ/mol
  broken: C-N in CCN1CC1N(C)C 367.6, H-H in [H][H] (hydrogen) 435.4
  formed: C-H in CCN1CC1 437.2, N-H in CNC (dimethylamine) 392.6

CSCC(=O)CCN + O (water) → CSCC(=O)O + CCN (ethylamine): ΔH -21.2 kJ/mol
  broken: C-C in CSCC(=O)CCN 361.5, O-H in O (water) 496.4
  formed: C-O in CSCC(=O)O 453.4, C-H in CCN (ethylamine) 425.7